## Computed geometry of O=C(CCc1ccccc1)c1cccc(O)c1, C15H14O2 (gas phase, Å, at the energy minimum)

31
O=C(CCc1ccccc1)c1cccc(O)c1
C 1.8896 -3.1466 2.9087
H -1.6494 3.0274 -5.0659
C -2.3841 2.1458 -3.5466
O 1.2845 1.0831 -1.9213
H 1.9440 -3.0077 5.0513
H -2.1924 0.1908 -0.2198
C 1.9536 -1.0720 4.1206
H -0.1582 -0.9502 -0.1064
C 1.8371 -0.2890 0.4019
H 2.3724 0.6559 0.4900
C 0.2903 0.7532 -1.3053
C -3.4741 1.0820 -1.6888
H 1.9918 -0.5326 5.0566
C 1.8752 -2.4424 1.7097
H 1.8773 -4.2274 2.8986
C 1.9389 -0.3731 2.9185
C 0.3947 -0.0124 -0.0049
C 1.8991 -1.0478 1.6985
H -0.2273 2.0742 -3.5242
C -3.5545 1.7836 -2.8816
H 1.8536 -2.9804 0.7701
C -2.2374 0.7359 -1.1505
H -4.5071 2.0586 -3.3106
C -1.0712 1.0967 -1.8215
O -2.5210 2.8386 -4.7112
H 1.9676 0.7095 2.9252
H -0.1201 0.5530 0.7765
C 1.9274 -2.4623 4.1187
H -4.3824 0.8033 -1.1740
H 2.3302 -0.8521 -0.3899
C -1.1480 1.8043 -3.0225

Rotational constants (GHz): 1.428, 0.167, 0.158